# Reaction thermochemistry (computed, isolated molecules, 298.15 K, ±0.8 kcal/mol)

{"reaction": "C=Cc1cnc(C(C)C)nc1 + C → C=C + Cc1cnc(C(C)C)nc1", "type": "exchange of groups with methane", "reaction_enthalpy_kcal_per_mol": 6.4, "gibbs_energy_of_reaction_kcal_per_mol": 4.9}
{"reaction": "C=Cc1cnc(C(C)C)nc1 + ClCl → C=Cc1cnc(C(C)C)nc1Cl + Cl", "type": "chlorination of the aromatic ring", "reaction_enthalpy_kcal_per_mol": -31.0, "gibbs_energy_of_reaction_kcal_per_mol": -30.3}
{"reaction": "C=Cc1cnc(C(C)C)nc1 + O[N+](=O)[O-] → C=Cc1cnc(C(C)C)nc1[N+](=O)[O-] + O", "type": "nitration of the aromatic ring with nitric acid", "reaction_enthalpy_kcal_per_mol": -25.6, "gibbs_energy_of_reaction_kcal_per_mol": -24.2}
{"reaction": "C=Cc1cnc(C(C)C)nc1 + C=CC=C → CC(C)c1ncc(C2CC=CCC2)cn1", "type": "Diels-Alder reaction with 1,3-butadiene", "reaction_enthalpy_kcal_per_mol": -37.9, "gibbs_energy_of_reaction_kcal_per_mol": -23.0}
{"reaction": "CS(=O)(=O)c1cc(O)sn1 + ClCl → O=S(=O)(CCl)c1cc(O)sn1 + Cl", "type": "chlorination of a saturated carbon", "reaction_enthalpy_kcal_per_mol": -22.9, "gibbs_energy_of_reaction_kcal_per_mol": -22.2}
{"reaction": "CS(=O)(=O)c1cc(O)sn1 + O[N+](=O)[O-] → CS(=O)(=O)c1nsc(O)c1[N+](=O)[O-] + O", "type": "nitration of the aromatic ring with nitric acid", "reaction_enthalpy_kcal_per_mol": -26.9, "gibbs_energy_of_reaction_kcal_per_mol": -24.4}
{"reaction": "CS(=O)(=O)c1cc(O)sn1 + ClCl → CS(=O)(=O)c1nsc(O)c1Cl + Cl", "type": "chlorination of the aromatic ring", "reaction_enthalpy_kcal_per_mol": -25.6, "gibbs_energy_of_reaction_kcal_per_mol": -24.9}
{"reaction": "COC(=O)N1CCOC(OC(C)=O)C1 + O → CC(=O)O + COC(=O)N1CCOC(O)C1", "type": "hydrolysis of the C(=O)-O bond", "reaction_enthalpy_kcal_per_mol": 1.7, "gibbs_energy_of_reaction_kcal_per_mol": 0.0}
{"reaction": "COC(=O)N1CCOC(OC(C)=O)C1 + O → CC(=O)OC1CN(C(=O)O)CCO1 + CO", "type": "hydrolysis of the C(=O)-O bond", "reaction_enthalpy_kcal_per_mol": 4.3, "gibbs_energy_of_reaction_kcal_per_mol": 3.5}
{"reaction": "COC(=O)N1CCOC(OC(C)=O)C1 + ClCl → COC(=O)N1CCOC(OC(=O)CCl)C1 + Cl", "type": "chlorination of a saturated carbon", "reaction_enthalpy_kcal_per_mol": -23.3, "gibbs_energy_of_reaction_kcal_per_mol": -22.0}
{"reaction": "COC(=O)N1CCOC(OC(C)=O)C1 + C → CC + COC(=O)N1CCOC(OC=O)C1", "type": "exchange of groups with methane", "reaction_enthalpy_kcal_per_mol": 10.7, "gibbs_energy_of_reaction_kcal_per_mol": 10.3}
{"reaction": "c1cc(CCCC2c3nn[nH]c3C3CCCCC23)c2n[nH]nc2c1 + ClCl → Clc1cc(CCCC2c3nn[nH]c3C3CCCCC23)c2n[nH]nc2c1 + Cl", "type": "chlorination of the aromatic ring", "reaction_enthalpy_kcal_per_mol": -28.2, "gibbs_energy_of_reaction_kcal_per_mol": -27.5}
{"reaction": "c1cc(CCCC2c3nn[nH]c3C3CCCCC23)c2n[nH]nc2c1 + ClCl → ClC12CCCCC1C(CCCc1cccc3n[nH]nc13)c1nn[nH]c12 + Cl", "type": "chlorination of a saturated carbon", "reaction_enthalpy_kcal_per_mol": -30.9, "gibbs_energy_of_reaction_kcal_per_mol": -30.3}
{"reaction": "c1cc(CCCC2c3nn[nH]c3C3CCCCC23)c2n[nH]nc2c1 + O[N+](=O)[O-] → O=[N+]([O-])c1ccc2n[nH]nc2c1CCCC1c2nn[nH]c2C2CCCCC12 + O", "type": "nitration of the aromatic ring with nitric acid", "reaction_enthalpy_kcal_per_mol": -28.7, "gibbs_energy_of_reaction_kcal_per_mol": -27.0}
{"reaction": "c1cc(CCCC2c3nn[nH]c3C3CCCCC23)c2n[nH]nc2c1 + O[N+](=O)[O-] → O=[N+]([O-])c1cc(CCCC2c3nn[nH]c3C3CCCCC23)c2n[nH]nc2c1 + O", "type": "nitration of the aromatic ring with nitric acid", "reaction_enthalpy_kcal_per_mol": -31.5, "gibbs_energy_of_reaction_kcal_per_mol": -29.8}